Vibrations, calculated (gas phase, harmonic):

CC(=O)CC[C@@H](F)OC(F)(F)F, C6H8F4O2:

Frequencies (harmonic, cm-1): 24, 33, 48, 76, 111, 123, 178, 203, 272, 316, 374, 424, 446, 466, 492, 539, 608, 628, 660, 690, 769, 811, 868, 947, 979, 1011, 1051, 1100, 1116, 1153, 1201, 1211, 1223, 1266, 1298, 1320, 1357, 1388, 1409, 1431, 1450, 1461, 1474, 1480, 1488, 1775, 3042, 3047, 3074, 3087, 3116, 3126, 3139, 3164
Zero-point energy: 90.8 kcal/mol
Entropy at 298.15 K (vibrations below 60 cm^-1 counted as 60): 466.2 J/(mol K)
Rotational constants (GHz): 1.306, 0.622, 0.509

CC(=O)N[C@@H](F)CB(O)O, C4H9BFNO3:

Frequencies (harmonic, cm-1): 41, 57, 89, 116, 123, 184, 214, 297, 329, 413, 444, 458, 506, 510, 557, 608, 622, 635, 799, 815, 861, 976, 1004, 1037, 1040, 1060, 1067, 1141, 1173, 1221, 1237, 1293, 1375, 1393, 1407, 1421, 1449, 1463, 1480, 1495, 1562, 1720, 3043, 3063, 3087, 3111, 3149, 3154, 3602, 3644, 3853
Zero-point energy: 93.5 kcal/mol
Entropy at 298.15 K (vibrations below 60 cm^-1 counted as 60): 434.3 J/(mol K)
Rotational constants (GHz): 1.636, 0.936, 0.679

CC(=O)N[C@@H](F)CCO, C5H10FNO2:

Frequencies (harmonic, cm-1): 36, 75, 103, 129, 174, 208, 241, 321, 403, 423, 474, 505, 559, 611, 633, 636, 825, 913, 971, 1001, 1036, 1063, 1083, 1102, 1131, 1175, 1235, 1254, 1288, 1348, 1394, 1405, 1412, 1433, 1456, 1480, 1482, 1496, 1514, 1555, 1730, 3017, 3046, 3062, 3099, 3109, 3127, 3149, 3151, 3648, 3704
Zero-point energy: 99.2 kcal/mol
Entropy at 298.15 K (vibrations below 60 cm^-1 counted as 60): 412.1 J/(mol K)
Rotational constants (GHz): 1.874, 1.334, 0.911